Geometry and vibrations of CN[C@@H](N)O[C@H]1Cc2cc(CN)cc(C#N)c2[C@H](S(C)(=O)=O)C1, C15H22N4O3S (computed, gas phase, Å, at the energy minimum)

Frequencies (harmonic, cm-1): 27, 33, 38, 53, 55, 69, 95, 112, 122, 133, 136, 164, 182, 188, 203, 221, 243, 250, 262, 270, 292, 316, 329, 348, 356, 374, 377, 414, 419, 447, 464, 476, 492, 516, 536, 544, 578, 588, 611, 627, 670, 679, 710, 759, 776, 794, 802, 844, 854, 876, 899, 913, 921, 950, 955, 966, 976, 982, 1010, 1022, 1026, 1071, 1084, 1095, 1121, 1148, 1154, 1162, 1166, 1181, 1183, 1184, 1194, 1215, 1234, 1245, 1262, 1286, 1303, 1306, 1314, 1341, 1344, 1356, 1356, 1366, 1400, 1405, 1417, 1421, 1434, 1452, 1462, 1462, 1465, 1472, 1484, 1492, 1504, 1507, 1512, 1530, 1621, 1649, 1660, 1663, 2270, 2985, 2996, 3014, 3029, 3048, 3057, 3066, 3071, 3082, 3094, 3096, 3134, 3138, 3169, 3187, 3188, 3190, 3507, 3508, 3563, 3599, 3610
Zero-point energy: 979 kJ/mol
Entropy at 298.15 K (vibrations below 60 cm^-1 counted as 60): 668.9 J/(mol K)
Rotational constants (GHz): 0.319, 0.188, 0.135

45
CN[C@@H](N)O[C@H]1Cc2cc(CN)cc(C#N)c2[C@H](S(C)(=O)=O)C1
H 0.562 -3.806 1.501
H 0.211 -2.511 4.112
H -0.239 -0.596 1.719
H 1.708 -3.847 2.840
N 0.083 -2.572 3.112
C -1.345 1.306 0.100
C -1.975 0.004 0.589
C -0.192 2.047 -2.033
O 0.894 1.579 1.526
H -2.824 -1.287 3.565
C -0.894 -1.003 0.949
C 0.712 1.844 -3.075
H 2.706 1.382 -4.675
C 0.652 -3.802 2.585
H -2.613 0.197 1.448
H 0.160 -4.704 2.968
C -0.418 1.063 -1.056
H 0.214 3.975 0.306
H 0.032 4.227 2.063
N -1.831 -1.408 3.702
C 1.400 0.641 -3.171
C -0.925 3.279 -1.994
H 4.044 -0.047 -3.241
C -0.413 3.789 1.172
O -1.290 1.862 2.668
H 1.822 -0.064 -5.133
H -2.594 -0.400 -0.215
H 4.008 -0.727 -4.719
H 1.666 -1.292 -2.317
H -2.118 2.034 -0.156
C 1.143 -0.349 -2.229
C -1.319 -2.420 2.829
C 0.239 -0.164 -1.182
C -0.051 -1.334 -0.271
H -0.594 -2.086 -0.851
S -0.459 2.059 1.510
H 0.866 2.629 -3.803
H -1.420 4.166 1.018
H 0.887 -1.792 0.044
H -1.375 -0.515 3.558
N 3.439 -0.494 -3.918
H -1.895 -3.338 2.988
C 2.362 0.408 -4.309
N -1.530 4.267 -1.949
O -1.492 -2.198 1.427